Calculated bond lengths and angles of COc1ccccc1NS(=O)(=O)c1nn[nH]n1 (isolated molecules, atoms numbered as in the SMILES, hydrogens last)

bond,length (Å)
C1-O2,1.417
O2-C3,1.359
C3:C4,1.387
C4:C5,1.395
C5:C6,1.385
C6:C7,1.394
C7:C8,1.386
C8-N9,1.421
N9-S10,1.628
S10=O11,1.419
S10=O12,1.418
S10-C13,1.770
C13:N14,1.353
N14:N15,1.306
N15:N16,1.322
N16:N17,1.319
C8:C3,1.404
N17:C13,1.324
C1-H18,1.090
C1-H19,1.090
C1-H20,1.084
C4-H21,1.079
C5-H22,1.080
C6-H23,1.080
C7-H24,1.079
N9-H25,1.014
N16-H26,1.007

angle,value (degrees)
C1-O2-C3,117.2
O2-C3-C4,125.2
O2-C3-C8,114.9
C4-C3-C8,119.9
C3-C4-C5,119.5
C4-C5-C6,120.5
C5-C6-C7,120.1
C6-C7-C8,119.7
C7-C8-N9,123.1
C7-C8-C3,120.2
N9-C8-C3,116.8
C8-N9-S10,121.0
N9-S10-O11,106.1
N9-S10-O12,109.7